**Bonds broken and formed, computed (isolated molecules, 298.15 K, bond dissociation enthalpies in kJ/mol, from a machine-learned potential, ±2 kJ/mol)**

CSC=CCC(C)(C)C + ClCl -> CSC=CCCl + CC(C)(C)Cl: ΔH -101.0 kJ/mol
  broken: C-C in CSC=CCC(C)(C)C 291.8, Cl-Cl in ClCl 242.0
  formed: C-Cl in CSC=CCCl 277.5, C-Cl in CC(C)(C)Cl 357.3

CSC=CCC(F)(F)F + C -> CC=CSC + CC(F)(F)F: ΔH 5.0 kJ/mol
  broken: C-C in CSC=CCC(F)(F)F 436.7, C-H in C 438.0
  formed: C-C in CC=CSC 425.7, C-H in CC(F)(F)F 444.0

CSC=CCC=O + O -> CSC=C(O)CC=O + [H][H]: ΔH 49.4 kJ/mol
  broken: C-H in CSC=CCC=O 457.1, O-H in O 496.4
  formed: C-O in CSC=C(O)CC=O 468.7, H-H in [H][H] 435.4